Bond lengths and angles (calculated, gas phase, atoms numbered as in the SMILES, hydrogens last):

NC/C=C/C(=O)CCO

bond	length (Å)
N1-C2	1.449
C2-C3	1.502
C3=C4	1.337
C4-C5	1.476
C5=O6	1.221
C5-C7	1.513
C7-C8	1.519
C8-O9	1.412

angle	value (degrees)
N1-C2-C3	118.0
C2-C3-C4	125.3
C3-C4-C5	124.4
C4-C5-O6	119.4
C4-C5-C7	119.9
O6-C5-C7	120.7
C5-C7-C8	111.9
C7-C8-O9	112.1

CC(F)(F)[C@@]1(C(=O)c2nnon2)c2nnsc2C[C@@H]1Cl

bond	length (Å)
C1-C2	1.501
C2-F3	1.374
C2-F4	1.359
C2-C5	1.545
C5-C6	1.535
C6=O7	1.202
C6-C8	1.499
C8:N9	1.380
N9:N10	1.252
N10:O11	1.401
O11:N12	1.342
C5-C13	1.502
C13:N14	1.356
N14:N15	1.287
N15:S16	1.704
S16:C17	1.679
C17-C18	1.491
C18-C19	1.550
C19-Cl20	1.782
C19-C5	1.576
N12:C8	1.302
C17:C13	1.365

angle	value (degrees)
C1-C2-F3	108.3
C1-C2-F4	110.5
C1-C2-C5	117.9
F3-C2-F4	105.4
F3-C2-C5	105.9
F4-C2-C5	108.1
C2-C5-C6	110.6
C2-C5-C13	111.3
C2-C5-C19	108.5
C6-C5-C13	112.0
C6-C5-C19	113.3
C13-C5-C19	100.9
C5-C6-O7	123.4
C5-C6-C8	117.8

C=C(C)COCC(C)(C)C

bond	length (Å)
C1=C2	1.334
C2-C3	1.498
C2-C4	1.505
C4-O5	1.415
O5-C6	1.414
C6-C7	1.522
C7-C8	1.526
C7-C9	1.526
C7-C10	1.526

angle	value (degrees)
C1-C2-C3	123.2
C1-C2-C4	121.0
C3-C2-C4	115.7
C2-C4-O5	112.9
C4-O5-C6	112.3
O5-C6-C7	109.8
C6-C7-C8	109.9
C6-C7-C9	109.7
C6-C7-C10	107.6
C8-C7-C9	110.0
C8-C7-C10	109.8
C9-C7-C10	109.8

COC[C@@H](Br)CSC

bond	length (Å)
C1-O2	1.409
O2-C3	1.405
C3-C4	1.509
C4-Br5	1.961
C4-C6	1.519
C6-S7	1.810
S7-C8	1.803

angle	value (degrees)
C1-O2-C3	111.5
O2-C3-C4	109.5
C3-C4-Br5	109.5
C3-C4-C6	114.9
Br5-C4-C6	107.9
C4-C6-S7	112.9
C6-S7-C8	101.2

CP(C)/C(O)=C/C(=O)CC1CC1

bond	length (Å)
C1-P2	1.837
P2-C3	1.838
P2-C4	1.840
C4-O5	1.332
C4=C6	1.361
C6-C7	1.451
C7=O8	1.238
C7-C9	1.507
C9-C10	1.512
C10-C11	1.501
C11-C12	1.505
C12-C10	1.501

angle	value (degrees)
C1-P2-C3	99.0
C1-P2-C4	98.1
C3-P2-C4	98.0
P2-C4-O5	116.8
P2-C4-C6	120.8
O5-C4-C6	122.3
C4-C6-C7	121.1
C6-C7-O8	121.5
C6-C7-C9	118.3
O8-C7-C9	120.1
C7-C9-C10	110.3
C9-C10-C11	119.1
C9-C10-C12	118.4
C11-C10-C12	60.2

NC/C=N/OC(=O)Cc1ccc(Cl)cc1

bond	length (Å)
N1-C2	1.459
C2-C3	1.498
C3=N4	1.272
N4-O5	1.421
O5-C6	1.367
C6=O7	1.198
C6-C8	1.511
C8-C9	1.511
C9:C10	1.393
C10:C11	1.390
C11:C12	1.389
C12-Cl13	1.731
C12:C14	1.388
C14:C15	1.390
C15:C9	1.394

angle	value (degrees)
N1-C2-C3	112.7
C2-C3-N4	118.2
C3-N4-O5	109.7
N4-O5-C6	113.2
O5-C6-O7	117.6
O5-C6-C8	117.8
O7-C6-C8	124.6
C6-C8-C9	111.5
C8-C9-C10	120.9
C8-C9-C15	120.3
C10-C9-C15	118.8
C9-C10-C11	121.0
C10-C11-C12	119.1
C11-C12-Cl13	119.5